## Conformers, computed (isolated molecules, atoms numbered as in the SMILES, hydrogens last, ±0.1 kcal/mol)

### C#CCOC(=S)CCF

conformer: shape | energy above the lowest (kcal/mol)
1: C2-C3-O4-C5 80°; C3-O4-C5-S6 1°; O4-C5-C7-C8 -122°; C5-C7-C8-F9 65° | 0.00
2: C2-C3-O4-C5 179°; C3-O4-C5-S6 0°; O4-C5-C7-C8 76°; C5-C7-C8-F9 -179° | 0.03
3: C2-C3-O4-C5 -79°; C3-O4-C5-S6 -3°; O4-C5-C7-C8 -84°; C5-C7-C8-F9 178° | 0.25
4: C2-C3-O4-C5 81°; C3-O4-C5-S6 0°; O4-C5-C7-C8 -52°; C5-C7-C8-F9 -62° | 0.39
5: C2-C3-O4-C5 79°; C3-O4-C5-S6 3°; O4-C5-C7-C8 60°; C5-C7-C8-F9 64° | 0.61

### C#CCOC(=S)CP(C)C

1: C2-C3-O4-C5 180°; C3-O4-C5-S6 1°; O4-C5-C7-P8 89°; C5-C7-P8-C9 -39° | 0.00
2: C2-C3-O4-C5 -80°; C3-O4-C5-S6 -2°; O4-C5-C7-P8 -88°; C5-C7-P8-C9 47° | 0.17
3: C2-C3-O4-C5 80°; C3-O4-C5-S6 3°; O4-C5-C7-P8 87°; C5-C7-P8-C9 51° | 0.18
4: C2-C3-O4-C5 81°; C3-O4-C5-S6 1°; O4-C5-C7-P8 -89°; C5-C7-P8-C9 40° | 0.85
5: C2-C3-O4-C5 -179°; C3-O4-C5-S6 2°; O4-C5-C7-P8 85°; C5-C7-P8-C9 -179° | 1.16

### C=C(C)CC(=S)OCC(=O)OC

1: C1-C2-C4-C5 123°; C2-C4-C5-S6 115°; C4-C5-O7-C8 178°; C5-O7-C8-C9 -74°; O7-C8-C9-O10 -12° | 0.00
2: C1-C2-C4-C5 115°; C2-C4-C5-S6 -89°; C4-C5-O7-C8 -178°; C5-O7-C8-C9 74°; O7-C8-C9-O10 17° | 0.19
3: C1-C2-C4-C5 1°; C2-C4-C5-S6 101°; C4-C5-O7-C8 -178°; C5-O7-C8-C9 -74°; O7-C8-C9-O10 -16° | 0.79
4: C1-C2-C4-C5 112°; C2-C4-C5-S6 111°; C4-C5-O7-C8 -178°; C5-O7-C8-C9 76°; O7-C8-C9-O10 8° | 0.83
5: C1-C2-C4-C5 -112°; C2-C4-C5-S6 93°; C4-C5-O7-C8 177°; C5-O7-C8-C9 73°; O7-C8-C9-O10 -167° | 1.71

### C=C(C)CC(=S)OCC(F)(F)F

1: C1-C2-C4-C5 111°; C2-C4-C5-S6 108°; C4-C5-O7-C8 179°; C5-O7-C8-C9 -178°; O7-C8-C9-F10 -60° | 0.00
2: C1-C2-C4-C5 108°; C2-C4-C5-S6 -94°; C4-C5-O7-C8 -177°; C5-O7-C8-C9 178°; O7-C8-C9-F10 -180° | 0.11
3: C1-C2-C4-C5 5°; C2-C4-C5-S6 -101°; C4-C5-O7-C8 -178°; C5-O7-C8-C9 178°; O7-C8-C9-F10 179° | 0.62
4: C1-C2-C4-C5 120°; C2-C4-C5-S6 116°; C4-C5-O7-C8 176°; C5-O7-C8-C9 -104°; O7-C8-C9-F10 179° | 0.92
5: C1-C2-C4-C5 -110°; C2-C4-C5-S6 95°; C4-C5-O7-C8 176°; C5-O7-C8-C9 -104°; O7-C8-C9-F10 -61° | 1.24

### C=C(C)CC(=S)OCC1CCC1

1: C1-C2-C4-C5 102°; C2-C4-C5-S6 95°; C4-C5-O7-C8 175°; C5-O7-C8-C9 -180°; O7-C8-C9-C10 171° | 0.00
2: C1-C2-C4-C5 112°; C2-C4-C5-S6 108°; C4-C5-O7-C8 179°; C5-O7-C8-C9 -178°; O7-C8-C9-C10 -68° | 0.06
3: C1-C2-C4-C5 116°; C2-C4-C5-S6 -89°; C4-C5-O7-C8 -177°; C5-O7-C8-C9 178°; O7-C8-C9-C10 -54° | 0.07
4: C1-C2-C4-C5 120°; C2-C4-C5-S6 114°; C4-C5-O7-C8 175°; C5-O7-C8-C9 -84°; O7-C8-C9-C10 -165° | 0.12
5: C1-C2-C4-C5 103°; C2-C4-C5-S6 96°; C4-C5-O7-C8 176°; C5-O7-C8-C9 -180°; O7-C8-C9-C10 167° | 0.23

### C=C(C)CC(=S)OCN

1: C1-C2-C4-C5 116°; C2-C4-C5-S6 111°; C4-C5-O7-C8 178°; C5-O7-C8-N9 77°; O7-C8-N9-H19 -66° | 0.00
2: C1-C2-C4-C5 -112°; C2-C4-C5-S6 88°; C4-C5-O7-C8 178°; C5-O7-C8-N9 -75°; O7-C8-N9-H19 -59° | 0.24
3: C1-C2-C4-C5 -110°; C2-C4-C5-S6 96°; C4-C5-O7-C8 178°; C5-O7-C8-N9 76°; O7-C8-N9-H19 58° | 0.35
4: C1-C2-C4-C5 112°; C2-C4-C5-S6 107°; C4-C5-O7-C8 178°; C5-O7-C8-N9 -178°; O7-C8-N9-H19 -61° | 1.05
5: C1-C2-C4-C5 119°; C2-C4-C5-S6 -38°; C4-C5-O7-C8 178°; C5-O7-C8-N9 180°; O7-C8-N9-H19 -62° | 1.77